## Calculated bonds broken and formed (isolated molecules, 298.15 K, bond dissociation enthalpies in kcal/mol, machine-learned potential, ±0.7 kcal/mol)

CC(=O)CNS(=O)(=O)c1cccc(C(F)(F)F)c1 + chloromethane (CCl) -> CCNS(=O)(=O)c1cccc(C(F)(F)F)c1 + acetyl chloride (CC(=O)Cl)
Broken: C-C in CC(=O)CNS(=O)(=O)c1cccc(C(F)(F)F)c1 80.9, C-Cl in chloromethane (CCl) 83.6
Formed: C-C in CCNS(=O)(=O)c1cccc(C(F)(F)F)c1 85.9, C-Cl in acetyl chloride (CC(=O)Cl) 84.2
ΔH = 164.5 - 170.1 = -5.6 kcal/mol

CC(=O)CNS(=O)(=O)c1cccc(Cl)c1 + hydrogen sulfide (S) -> O=S(=O)(NCS)c1cccc(Cl)c1 + acetaldehyde (CC=O)
Broken: C-C in CC(=O)CNS(=O)(=O)c1cccc(Cl)c1 80.5, S-H in hydrogen sulfide (S) 90.9
Formed: C-S in O=S(=O)(NCS)c1cccc(Cl)c1 69.3, C-H in acetaldehyde (CC=O) 89.1
ΔH = 171.4 - 158.4 = 13.0 kcal/mol